# Conformers, calculated (gas phase, atoms numbered as in the SMILES, hydrogens last, ±0.004 eV)

## c1cnnc(S[C@H]2CC[C@@H]3CCCC[C@H]3S2)c1

| conformer | shape | ΔE (eV) |
| --- | --- | --- |
| 1 | N4-C5-S6-C7 -1°; C5-S6-C7-C8 83°; S6 on C7 equatorial; C11 on C10 equatorial; C14 on C15 equatorial; C9 on C10 equatorial; S16 on C15 equatorial | 0.000 |
| 2 | N4-C5-S6-C7 -16°; C5-S6-C7-C8 159°; S6 on C7 equatorial; C11 on C10 equatorial; C14 on C15 equatorial; C9 on C10 equatorial; S16 on C15 equatorial | 0.008 |
| 3 | N4-C5-S6-C7 72°; C5-S6-C7-C8 -68°; S6 on C7 equatorial; C11 on C10 equatorial; C14 on C15 equatorial; C9 on C10 equatorial; S16 on C15 equatorial | 0.123 |

## c1cnnc(S[C@H]2CC[C@@H]3CCCC[C@@H]3S2)c1

| conformer | shape | ΔE (eV) |
| --- | --- | --- |
| 1 | N4-C5-S6-C7 0°; C5-S6-C7-C8 82°; S6 on C7 equatorial; C11 on C10 equatorial; C14 on C15 axial; C9 on C10 axial; S16 on C15 equatorial | 0.000 |
| 2 | N4-C5-S6-C7 3°; C5-S6-C7-C8 75° | 0.109 |
| 3 | N4-C5-S6-C7 66°; C5-S6-C7-C8 -71°; S6 on C7 equatorial; C11 on C10 equatorial; C14 on C15 axial; C9 on C10 axial; S16 on C15 equatorial | 0.129 |
| 4 | N4-C5-S6-C7 91°; C5-S6-C7-C8 -56°; S6 on C7 equatorial; C11 on C10 equatorial; C14 on C15 axial; C9 on C10 axial; S16 on C15 equatorial | 0.133 |

## CS(=O)(=O)C/C(O)=C/C(=O)O

| conformer | shape | ΔE (eV) |
| --- | --- | --- |
| 1 | C1-S2-C5-C6 62°; S2-C5-C6-O7 -84°; C5-C6-O7-H17 179°; C6-C8-C9-O10 0°; C8-C9-O11-H19 -180°; hydrogen bond O7-H···O10 1.71 Å | 0.000 |
| 2 | C1-S2-C5-C6 56°; S2-C5-C6-O7 -91°; C5-C6-O7-H17 179°; C6-C8-C9-O10 -1°; C8-C9-O11-H19 -180°; hydrogen bond O7-H···O10 1.71 Å | 0.004 |
| 3 | C1-S2-C5-C6 -68°; S2-C5-C6-O7 -86°; C5-C6-O7-H17 179°; C6-C8-C9-O10 0°; C8-C9-O11-H19 -180°; hydrogen bond O7-H···O10 1.73 Å | 0.088 |
| 4 | C1-S2-C5-C6 172°; S2-C5-C6-O7 -109°; C5-C6-O7-H17 178°; C6-C8-C9-O10 -1°; C8-C9-O11-H19 -180°; hydrogen bond O7-H···O10 1.72 Å | 0.106 |
| 5 | C1-S2-C5-C6 180°; S2-C5-C6-O7 180°; C5-C6-O7-H17 180°; C6-C8-C9-O10 0°; C8-C9-O11-H19 180°; hydrogen bond O7-H···O10 1.70 Å | 0.145 |

19
CS(=O)(=O)C/C(O)=C/C(=O)O conformer 1, 0.000 eV
C 0.139 2.261 -1.379
S 0.684 0.682 -1.942
O -0.461 -0.071 -2.358
O 1.788 0.876 -2.835
C 1.363 -0.119 -0.486
C 0.371 -0.333 0.602
O 0.214 0.737 1.384
C -0.309 -1.490 0.764
C -1.274 -1.601 1.836
O -1.530 -0.709 2.636
O -1.888 -2.788 1.895
H 0.984 2.805 -0.968
H -0.645 2.130 -0.640
H -0.242 2.761 -2.266
H 1.733 -1.063 -0.883
H 2.198 0.488 -0.143
H -0.466 0.492 2.056
H -0.158 -2.316 0.091
H -2.503 -2.743 2.637

19
CS(=O)(=O)C/C(O)=C/C(=O)O conformer 2, 0.004 eV
C 1.276 -2.092 0.683
S 2.036 -0.740 -0.156
O 2.287 0.299 0.797
O 3.098 -1.248 -0.970
C 0.778 -0.147 -1.289
C -0.502 0.223 -0.622
O -1.365 -0.793 -0.559
C -0.744 1.451 -0.112
C -2.004 1.707 0.552
O -2.899 0.881 0.684
O -2.125 2.951 1.029
H 0.427 -1.731 1.256
H 2.046 -2.485 1.342
H 0.973 -2.841 -0.042
H 1.256 0.714 -1.753
H 0.617 -0.926 -2.030
H -2.163 -0.451 -0.090
H 0.001 2.227 -0.169
H -2.994 3.001 1.448

19
CS(=O)(=O)C/C(O)=C/C(=O)O conformer 3, 0.088 eV
C 0.831 1.382 -1.741
S 0.892 -0.358 -2.033
O 0.573 -0.591 -3.409
O 2.104 -0.863 -1.467
C -0.496 -1.004 -1.094
C -0.336 -0.887 0.384
O 0.319 -1.901 0.926
C -0.818 0.169 1.086
C -0.611 0.231 2.516
O -0.024 -0.620 3.170
O -1.124 1.327 3.091
H -0.120 1.774 -2.092
H 0.985 1.578 -0.685
H 1.648 1.797 -2.328
H -0.539 -2.051 -1.391
H -1.381 -0.484 -1.451
H 0.386 -1.715 1.890
H -1.363 0.957 0.594
H -0.927 1.259 4.034

19
CS(=O)(=O)C/C(O)=C/C(=O)O conformer 4, 0.106 eV
C -2.514 -1.305 -1.690
S -1.495 -0.082 -0.927
O -2.176 0.399 0.238
O -1.050 0.830 -1.934
C -0.087 -1.048 -0.376
C 0.988 -0.141 0.137
O 2.042 -0.083 -0.668
C 0.870 0.550 1.294
C 1.942 1.431 1.701
O 2.984 1.594 1.078
O 1.708 2.078 2.850
H -2.777 -2.064 -0.959
H -3.405 -0.774 -2.017
H -1.993 -1.728 -2.544
H -0.453 -1.717 0.399
H 0.288 -1.609 -1.228
H 2.671 0.555 -0.257
H -0.025 0.479 1.888
H 2.481 2.634 3.012

## CS(=O)(=O)C/C(O)=C\C(=O)O

| conformer | shape | ΔE (eV) |
| --- | --- | --- |
| 1 | C1-S2-C5-C6 -66°; S2-C5-C6-O7 -63°; C5-C6-O7-H17 26°; C6-C8-C9-O10 -8°; C8-C9-O11-H19 179°; hydrogen bond O7-H···O3 1.92 Å | 0.000 |
| 2 | C1-S2-C5-C6 175°; S2-C5-C6-O7 -55°; C5-C6-O7-H17 19°; C6-C8-C9-O10 2°; C8-C9-O11-H19 180°; hydrogen bond O7-H···O4 1.90 Å | 0.109 |
| 3 | C1-S2-C5-C6 63°; S2-C5-C6-O7 60°; C5-C6-O7-H17 -24°; C6-C8-C9-O10 -173°; C8-C9-O11-H19 -180°; hydrogen bond O7-H···O4 1.90 Å | 0.130 |
| 4 | C1-S2-C5-C6 129°; S2-C5-C6-O7 88°; C5-C6-O7-H17 -174°; C6-C8-C9-O10 1°; C8-C9-O11-H19 -179° | 0.222 |
| 5 | C1-S2-C5-C6 75°; S2-C5-C6-O7 -76°; C5-C6-O7-H17 178°; C6-C8-C9-O10 5°; C8-C9-O11-H19 179° | 0.223 |

19
CS(=O)(=O)C/C(O)=C\C(=O)O conformer 1, 0.000 eV
C -2.087 0.629 0.048
S -1.332 0.101 1.549
O -1.719 -1.268 1.800
O -1.553 1.091 2.555
C 0.403 0.068 1.160
C 0.740 -0.983 0.147
O 0.513 -2.256 0.514
C 1.297 -0.747 -1.055
C 1.586 0.584 -1.583
O 1.259 1.657 -1.121
O 2.279 0.498 -2.737
H -1.879 -0.100 -0.731
H -3.154 0.681 0.251
H -1.692 1.607 -0.211
H 0.697 1.058 0.828
H 0.872 -0.172 2.117
H -0.194 -2.264 1.180
H 1.549 -1.590 -1.678
H 2.416 1.406 -3.034

19
CS(=O)(=O)C/C(O)=C\C(=O)O conformer 2, 0.109 eV
C 2.072 -2.181 -0.089
S 0.393 -1.715 -0.351
O -0.383 -2.150 0.766
O 0.017 -2.126 -1.684
C 0.460 0.066 -0.378
C -0.888 0.635 -0.709
O -1.463 0.211 -1.847
C -1.519 1.569 0.024
C -0.995 2.156 1.255
O 0.070 1.947 1.795
O -1.883 3.031 1.772
H 2.681 -1.820 -0.912
H 2.402 -1.783 0.866
H 2.070 -3.269 -0.066
H 1.174 0.330 -1.161
H 0.797 0.426 0.590
H -1.049 -0.619 -2.134
H -2.482 1.919 -0.315
H -1.476 3.375 2.577

19
CS(=O)(=O)C/C(O)=C\C(=O)O conformer 3, 0.130 eV
C 0.164 -1.388 1.654
S 1.553 -0.427 1.155
O 2.655 -1.298 0.898
O 1.706 0.664 2.088
C 1.045 0.301 -0.389
C -0.128 1.221 -0.238
O 0.060 2.273 0.583
C -1.311 1.133 -0.876
C -1.777 0.130 -1.829
O -2.818 0.228 -2.430
O -0.979 -0.959 -1.989
H -0.697 -0.737 1.776
H -0.018 -2.154 0.906
H 0.443 -1.837 2.605
H 0.863 -0.498 -1.096
H 1.926 0.871 -0.692
H 0.771 2.063 1.210
H -2.029 1.918 -0.689
H -1.430 -1.504 -2.647

19
CS(=O)(=O)C/C(O)=C\C(=O)O conformer 4, 0.222 eV
C -1.876 -0.098 1.723
S -0.157 0.294 1.785
O 0.332 -0.035 3.090
O 0.020 1.616 1.260
C 0.572 -0.890 0.616
C 1.438 -0.202 -0.377
O 2.699 -0.088 0.080
C 1.051 0.270 -1.576
C -0.323 0.211 -2.057
O -1.291 -0.233 -1.478
O -0.421 0.739 -3.294
H -2.227 0.044 0.706
H -2.015 -1.122 2.060
H -2.355 0.594 2.411
H -0.249 -1.401 0.124
H 1.166 -1.572 1.220
H 3.222 0.436 -0.534
H 1.769 0.754 -2.223
H -1.354 0.684 -3.535

## C[Si](C)(C)[C@H]1C[C@@H]2CCCCC[C@@H]2N1

| conformer | shape | ΔE (eV) |
| --- | --- | --- |
| 1 | C1-Si2-C5-C6 52° | 0.000 |
| 2 | C1-Si2-C5-C6 -38° | 0.036 |
| 3 | C1-Si2-C5-C6 53° | 0.090 |
| 4 | C1-Si2-C5-C6 59° | 0.142 |

## O=C(C[C@H](OC(=O)c1nnns1)C(=O)c1c[nH]nn1)c1ncns1

| conformer | shape | ΔE (eV) |
| --- | --- | --- |
| 1 | O1-C2-C3-C4 16°; C2-C3-C4-O5 65°; C3-C4-O5-C6 151°; C4-O5-C6-O7 -6°; O5-C6-C8-N9 15° | 0.000 |
| 2 | O1-C2-C3-C4 -86°; C2-C3-C4-O5 49°; C3-C4-O5-C6 75°; C4-O5-C6-O7 6°; O5-C6-C8-N9 -172° | 0.064 |
| 3 | O1-C2-C3-C4 -96°; C2-C3-C4-O5 47°; C3-C4-O5-C6 177°; C4-O5-C6-O7 -5°; O5-C6-C8-N9 166° | 0.066 |
| 4 | O1-C2-C3-C4 -115°; C2-C3-C4-O5 179°; C3-C4-O5-C6 178°; C4-O5-C6-O7 -4°; O5-C6-C8-N9 162° | 0.071 |
| 5 | O1-C2-C3-C4 -11°; C2-C3-C4-O5 -64°; C3-C4-O5-C6 -64°; C4-O5-C6-O7 9°; O5-C6-C8-N9 -174° | 0.100 |